Calculated vibrations of C/N=C(\C)C(N)=O, C4H8N2O (gas phase, harmonic)

Frequencies (harmonic, cm-1): 54, 60, 118, 223, 239, 279, 326, 419, 476, 502, 606, 643, 750, 756, 972, 1038, 1074, 1101, 1106, 1161, 1218, 1387, 1413, 1434, 1482, 1490, 1501, 1518, 1593, 1700, 1763, 3021, 3043, 3085, 3107, 3142, 3170, 3598, 3749
Zero-point energy: 77.6 kcal/mol
Entropy at 298.15 K (vibrations below 60 cm^-1 counted as 60): 376.9 J/(mol K)
Rotational constants (GHz): 4.671, 2.015, 1.433